**Computed vibrations (gas phase, harmonic)**

**CP(C)[C@@]12C[C@@H](Cl)CC[C@H]1CCN(C(F)(F)F)[C@H]2C(=O)O, C13H20ClF3NO2P**

Frequencies (harmonic, cm-1): 32, 50, 68, 82, 103, 108, 146, 156, 165, 172, 190, 198, 217, 244, 248, 254, 267, 279, 288, 295, 319, 348, 353, 375, 389, 449, 458, 481, 493, 513, 528, 560, 598, 611, 621, 660, 672, 694, 713, 716, 736, 763, 840, 844, 849, 857, 883, 889, 901, 928, 945, 966, 979, 984, 1009, 1012, 1066, 1068, 1095, 1103, 1122, 1144, 1153, 1159, 1168, 1174, 1201, 1227, 1237, 1270, 1280, 1291, 1310, 1316, 1317, 1327, 1333, 1341, 1352, 1364, 1370, 1388, 1390, 1400, 1419, 1429, 1442, 1461, 1470, 1477, 1483, 1488, 1492, 1495, 1504, 1519, 1831, 2939, 2980, 2994, 3001, 3018, 3038, 3042, 3047, 3048, 3089, 3093, 3095, 3098, 3102, 3127, 3130, 3133, 3168, 3176, 3756
Zero-point energy: 867.6 kJ/mol
Entropy at 298.15 K (vibrations below 60 cm^-1 counted as 60): 611.0 J/(mol K)
Rotational constants (GHz): 0.462, 0.200, 0.186

**CP(C)[C@@]12C[C@H](Cl)CC[C@@H]1CCN(C(F)(F)F)[C@@H]2C(=O)O, C13H20ClF3NO2P**

Frequencies (harmonic, cm-1): 39, 56, 62, 80, 87, 109, 138, 144, 167, 178, 187, 199, 209, 236, 248, 258, 258, 265, 282, 306, 314, 331, 334, 341, 400, 413, 436, 457, 473, 477, 544, 580, 598, 623, 650, 660, 680, 698, 728, 737, 772, 785, 803, 823, 852, 859, 881, 893, 899, 927, 947, 956, 964, 985, 1008, 1030, 1036, 1072, 1080, 1104, 1121, 1140, 1151, 1161, 1169, 1181, 1191, 1236, 1248, 1257, 1266, 1288, 1302, 1308, 1320, 1324, 1331, 1339, 1345, 1364, 1384, 1387, 1391, 1400, 1408, 1426, 1438, 1460, 1476, 1481, 1487, 1492, 1493, 1503, 1515, 1518, 1831, 2981, 2995, 3030, 3036, 3042, 3044, 3046, 3053, 3061, 3085, 3095, 3102, 3110, 3117, 3123, 3132, 3141, 3145, 3150, 3754
Zero-point energy: 867.5 kJ/mol
Entropy at 298.15 K (vibrations below 60 cm^-1 counted as 60): 617.8 J/(mol K)
Rotational constants (GHz): 0.361, 0.211, 0.189

**CP(C)[C@@]12C[C@@H](NN)CN[C@@H]1[C@@H](COc1nnno1)[C@H]2CN, C12H24N7O2P**

Frequencies (harmonic, cm-1): 19, 34, 42, 46, 69, 73, 101, 124, 130, 142, 153, 166, 184, 191, 213, 230, 246, 256, 264, 276, 287, 300, 313, 322, 328, 337, 344, 380, 402, 442, 484, 529, 546, 606, 629, 675, 688, 693, 705, 722, 732, 776, 778, 798, 824, 838, 846, 860, 867, 880, 901, 913, 939, 941, 964, 968, 970, 986, 1000, 1007, 1019, 1044, 1046, 1066, 1089, 1111, 1113, 1125, 1132, 1143, 1159, 1182, 1193, 1200, 1211, 1236, 1247, 1277, 1290, 1299, 1313, 1318, 1324, 1326, 1330, 1342, 1361, 1367, 1369, 1388, 1399, 1424, 1427, 1435, 1453, 1464, 1474, 1476, 1486, 1490, 1495, 1499, 1518, 1519, 1527, 1630, 1658, 1673, 2978, 3005, 3021, 3025, 3029, 3031, 3034, 3077, 3085, 3086, 3089, 3092, 3096, 3111, 3114, 3119, 3127, 3157, 3462, 3496, 3499, 3539, 3576, 3586
Zero-point energy: 1020.3 kJ/mol
Entropy at 298.15 K (vibrations below 60 cm^-1 counted as 60): 659.4 J/(mol K)
Rotational constants (GHz): 0.393, 0.153, 0.123

**CP(C)[C@@]12C[C@@H](NN)CN[C@@H]1[C@H](COc1nnno1)[C@@H]2CN, C12H24N7O2P**

Frequencies (harmonic, cm-1): 23, 33, 54, 59, 70, 88, 95, 108, 124, 133, 163, 174, 189, 194, 234, 251, 257, 264, 270, 272, 292, 293, 306, 314, 326, 340, 362, 378, 426, 448, 477, 513, 515, 583, 595, 675, 680, 687, 702, 720, 738, 760, 778, 814, 820, 827, 833, 848, 869, 883, 897, 900, 916, 959, 963, 966, 970, 992, 1004, 1008, 1032, 1045, 1060, 1068, 1093, 1114, 1130, 1138, 1158, 1160, 1172, 1191, 1204, 1213, 1216, 1247, 1274, 1276, 1301, 1305, 1310, 1314, 1317, 1326, 1330, 1338, 1356, 1365, 1383, 1397, 1407, 1416, 1424, 1429, 1445, 1467, 1470, 1478, 1480, 1482, 1482, 1488, 1504, 1510, 1534, 1632, 1658, 1674, 2917, 2977, 2995, 2996, 3008, 3027, 3029, 3076, 3093, 3101, 3107, 3110, 3112, 3124, 3128, 3130, 3130, 3201, 3438, 3464, 3496, 3534, 3581, 3583
Zero-point energy: 1020.4 kJ/mol
Entropy at 298.15 K (vibrations below 60 cm^-1 counted as 60): 656.7 J/(mol K)
Rotational constants (GHz): 0.399, 0.159, 0.147

**CP(C)[C@@]12C[C@@](S)(C(F)F)c3nnoc3[C@H]1CS2, C10H13F2N2OPS2**

Frequencies (harmonic, cm-1): 32, 67, 75, 87, 103, 141, 166, 178, 195, 200, 216, 221, 233, 246, 277, 285, 297, 309, 326, 339, 367, 376, 387, 410, 489, 519, 559, 581, 597, 644, 657, 676, 699, 731, 732, 753, 829, 837, 873, 880, 890, 929, 937, 939, 972, 977, 1001, 1044, 1076, 1085, 1122, 1130, 1149, 1176, 1197, 1240, 1271, 1283, 1305, 1313, 1326, 1339, 1388, 1394, 1405, 1454, 1461, 1464, 1472, 1478, 1484, 1502, 1509, 1609, 2703, 3010, 3026, 3027, 3052, 3111, 3113, 3116, 3117, 3122, 3128, 3129, 3182
Zero-point energy: 590.6 kJ/mol
Entropy at 298.15 K (vibrations below 60 cm^-1 counted as 60): 567.4 J/(mol K)
Rotational constants (GHz): 0.455, 0.292, 0.254

**CP(C)[C@@]12C[C@](S)(C(F)F)c3nnoc3[C@H]1CS2, C10H13F2N2OPS2**

Frequencies (harmonic, cm-1): 34, 66, 73, 88, 105, 137, 158, 187, 193, 203, 218, 228, 236, 250, 252, 282, 294, 324, 337, 349, 369, 385, 399, 405, 491, 505, 534, 560, 593, 652, 671, 696, 722, 727, 738, 742, 823, 836, 862, 877, 892, 915, 932, 960, 970, 985, 1021, 1041, 1080, 1094, 1105, 1118, 1146, 1175, 1197, 1239, 1256, 1288, 1298, 1310, 1323, 1337, 1377, 1392, 1398, 1447, 1458, 1466, 1470, 1478, 1483, 1497, 1508, 1610, 2699, 3023, 3026, 3026, 3060, 3112, 3114, 3114, 3123, 3125, 3129, 3133, 3183
Zero-point energy: 590.6 kJ/mol
Entropy at 298.15 K (vibrations below 60 cm^-1 counted as 60): 567.1 J/(mol K)
Rotational constants (GHz): 0.439, 0.294, 0.273